Reaction enthalpies from bond strengths, calculated (gas phase, 298.15 K, bond dissociation enthalpies in kJ/mol, machine-learned potential, ±2 kJ/mol):

C#CCC=COC + OO -> C#CCC=COCO + O; broken C-H in C#CCC=COC 410.8, O-O in OO 209.5; formed C-O in C#CCC=COCO 410.9, H-O in O 496.4; ΔH 620.3 - 907.3 = -287.0 kJ/mol

C=C(C)c1ccno1 + Cl -> CCl + C=Cc1ccno1; broken C-C in C=C(C)c1ccno1 407.0, Cl-H in Cl 431.1; formed C-Cl in CCl 349.7, C-H in C=Cc1ccno1 442.8; ΔH 838.1 - 792.5 = 45.6 kJ/mol

O=C(O)COC[N+](=O)[O-] + Cl -> O=C(O)C(Cl)OC[N+](=O)[O-] + [H][H]; broken C-H in O=C(O)COC[N+](=O)[O-] 379.1, Cl-H in Cl 431.1; formed C-Cl in O=C(O)C(Cl)OC[N+](=O)[O-] 297.1, H-H in [H][H] 435.4; ΔH 810.2 - 732.5 = 77.7 kJ/mol

CSCC=CN(C)C + ClCl -> CN(C)C=CCl + CSCCl; broken C-C in CSCC=CN(C)C 397.6, Cl-Cl in ClCl 242.0; formed C-Cl in CN(C)C=CCl 395.9, C-Cl in CSCCl 318.0; ΔH 639.6 - 713.9 = -74.3 kJ/mol

C#CC(C)(C)CC(N)=O + BrBr -> C#CC(C)(C)Br + NC(=O)CBr; broken C-C in C#CC(C)(C)CC(N)=O 307.3, Br-Br in BrBr 192.5; formed C-Br in C#CC(C)(C)Br 237.7, C-Br in NC(=O)CBr 277.2; ΔH 499.8 - 514.9 = -15.1 kJ/mol

O=C(O)CC=CB(O)O + C -> CC(=O)O + CC=CB(O)O; broken C-C in O=C(O)CC=CB(O)O 325.7, C-H in C 438.0; formed C-C in CC(=O)O 392.3, C-H in CC=CB(O)O 360.0; ΔH 763.7 - 752.3 = 11.4 kJ/mol

COc1ccc(S)[nH]1 + N -> CN + Oc1ccc(S)[nH]1; broken C-O in COc1ccc(S)[nH]1 181.6, N-H in N 448.6; formed C-N in CN 352.4, O-H in Oc1ccc(S)[nH]1 285.3; ΔH 630.2 - 637.7 = -7.5 kJ/mol

CNC(=O)NCC(C)C + OO -> CC(C)CO + CNC(=O)NO; broken C-N in CNC(=O)NCC(C)C 379.8, O-O in OO 209.5; formed C-O in CC(C)CO 394.9, N-O in CNC(=O)NO 278.1; ΔH 589.3 - 673.0 = -83.7 kJ/mol